## Conformers (calculated, isolated molecules, atoms numbered as in the SMILES, hydrogens last, ±0.004 eV)

### C[Si](C)(C)[C@@H]1N[C@H]2NC[C@@H](O[C@@H]3C[C@@H](S(N)(=O)=O)CN3)[C@@H]2CS1

conformer  shape                                                                                                                                                                    ΔE (eV)
1          C1-Si2-C5-N6 -33°; C9-C10-O11-C12 -89°; C10-O11-C12-C13 -179°; C13-C14-S15-N16 -179°; C14-S15-N16-H44 113°; Si2 on C5 axial; N8 on C7 equatorial; C10 on C21 equatorial  0.000
2          C1-Si2-C5-N6 -153°; C9-C10-O11-C12 -86°; C10-O11-C12-C13 -174°; C13-C14-S15-N16 -63°; C14-S15-N16-H44 120°; Si2 on C5 axial; N8 on C7 equatorial; C10 on C21 equatorial  0.099
3          C1-Si2-C5-N6 -33°; C9-C10-O11-C12 -88°; C10-O11-C12-C13 -177°; C13-C14-S15-N16 -180°; C14-S15-N16-H44 112°; Si2 on C5 axial; N8 on C7 equatorial; C10 on C21 equatorial  0.102
4          C1-Si2-C5-N6 -174°; C9-C10-O11-C12 -179°; C10-O11-C12-C13 178°; C13-C14-S15-N16 -61°; C14-S15-N16-H44 121°                                                               0.116
5          C1-Si2-C5-N6 60°; C9-C10-O11-C12 -92°; C10-O11-C12-C13 -179°; C13-C14-S15-N16 -61°; C14-S15-N16-H44 120°                                                                 0.144

### C[Si](C)(C)[C@@H]1NC[C@@H](F)[C@@H](S)[C@@H]1N(B(O)O)c1ccccc1S

conformer  shape                                                                                                                                                                                      ΔE (eV)
1          C1-Si2-C5-N6 68°; C8-C10-S11-H39 63°; C10-C12-N13-B14 123°; C12-N13-B14-O15 173°; N13-B14-O15-H41 171°; Si2 on C5 equatorial; F9 on C8 equatorial; S11 on C10 axial; N13 on C12 axial      0.000
2          C1-Si2-C5-N6 -30°; C8-C10-S11-H39 -51°; C10-C12-N13-B14 127°; C12-N13-B14-O15 -178°; N13-B14-O15-H41 -180°; Si2 on C5 equatorial; F9 on C8 equatorial; S11 on C10 axial; N13 on C12 axial  0.079
3          C1-Si2-C5-N6 -177°; C8-C10-S11-H39 -178°; C10-C12-N13-B14 66°; C12-N13-B14-O15 9°; N13-B14-O15-H41 -175°; Si2 on C5 equatorial; F9 on C8 equatorial; S11 on C10 axial; N13 on C12 axial    0.127
4          C1-Si2-C5-N6 42°; C8-C10-S11-H39 -175°; C10-C12-N13-B14 66°; C12-N13-B14-O15 -170°; N13-B14-O15-H41 -170°; Si2 on C5 equatorial; F9 on C8 equatorial; S11 on C10 axial; N13 on C12 axial   0.189

### C[Si](C)(C)[C@@H]1NC[C@@H](F)[C@H](S)[C@@H]1N(B(O)O)c1ccccc1S

conformer  shape                                                                                                                                                                                                                         ΔE (eV)
1          C1-Si2-C5-N6 -153°; C8-C10-S11-H39 -158°; C10-C12-N13-B14 -96°; C12-N13-B14-O15 7°; N13-B14-O15-H41 -1°; Si2 on C5 equatorial; F9 on C8 equatorial; S11 on C10 equatorial; N13 on C12 axial; hydrogen bond O15-H···N6 1.68 Å  0.000
2          C1-Si2-C5-N6 106°; C8-C10-S11-H39 -155°; C10-C12-N13-B14 119°; C12-N13-B14-O15 -180°; N13-B14-O15-H41 0°; Si2 on C5 equatorial; F9 on C8 equatorial; S11 on C10 equatorial; N13 on C12 axial                                  0.184
3          C1-Si2-C5-N6 29°; C8-C10-S11-H39 62°; C10-C12-N13-B14 98°; C12-N13-B14-O15 -166°; N13-B14-O15-H41 10°; Si2 on C5 equatorial; F9 on C8 equatorial; S11 on C10 equatorial; N13 on C12 axial                                     0.189
4          C1-Si2-C5-N6 -172°; C8-C10-S11-H39 -159°; C10-C12-N13-B14 124°; C12-N13-B14-O15 -16°; N13-B14-O15-H41 172°; Si2 on C5 equatorial; F9 on C8 equatorial; S11 on C10 equatorial; N13 on C12 axial                                0.235

### C[Si](C)(C)[C@@H]1NC[C@@H](F)[C@H](S)[C@H]1N(B(O)O)c1ccccc1S

conformer  shape                                                                                                                                                                                              ΔE (eV)
1          C1-Si2-C5-N6 178°; C8-C10-S11-H39 64°; C10-C12-N13-B14 -129°; C12-N13-B14-O15 -177°; N13-B14-O15-H41 -1°                                                                                           0.000
2          C1-Si2-C5-N6 -52°; C8-C10-S11-H39 49°; C10-C12-N13-B14 -132°; C12-N13-B14-O15 17°; N13-B14-O15-H41 -171°; Si2 on C5 equatorial; F9 on C8 equatorial; S11 on C10 equatorial; N13 on C12 equatorial  0.091
3          C1-Si2-C5-N6 -3°; C8-C10-S11-H39 -97°; C10-C12-N13-B14 87°; C12-N13-B14-O15 -28°; N13-B14-O15-H41 -19°; Si2 on C5 equatorial; F9 on C8 equatorial; S11 on C10 equatorial; N13 on C12 equatorial    0.264
4          C1-Si2-C5-N6 173°; C8-C10-S11-H39 -90°; C10-C12-N13-B14 68°; C12-N13-B14-O15 30°; N13-B14-O15-H41 -169°                                                                                            0.313
5          C1-Si2-C5-N6 -65°; C8-C10-S11-H39 57°; C10-C12-N13-B14 67°; C12-N13-B14-O15 30°; N13-B14-O15-H41 -157°                                                                                             0.416

### C[Si](C)(C)[C@@H]1CN[C@H]([Si](C)(C)C)O[C@@]1(F)B(O)O

conformer  shape                                                                                                                                                                                     ΔE (eV)
1          C1-Si2-C5-C6 -178°; N7-C8-Si9-C10 -51°; O13-C14-B16-O17 -106°; C14-B16-O17-H42 -1°; C14-B16-O18-H43 -178°                                                                                 0.000
2          C1-Si2-C5-C6 82°; N7-C8-Si9-C10 67°; O13-C14-B16-O17 79°; C14-B16-O17-H42 -179°; C14-B16-O18-H43 -1°; Si2 on C5 axial; Si9 on C8 equatorial; F15 on C14 equatorial; B16 on C14 axial      0.041
3          C1-Si2-C5-C6 86°; N7-C8-Si9-C10 -62°; O13-C14-B16-O17 153°; C14-B16-O17-H42 176°; C14-B16-O18-H43 3°; Si2 on C5 axial; Si9 on C8 equatorial; F15 on C14 equatorial; B16 on C14 axial      0.129
4          C1-Si2-C5-C6 -151°; N7-C8-Si9-C10 59°; O13-C14-B16-O17 155°; C14-B16-O17-H42 -2°; C14-B16-O18-H43 2°; Si2 on C5 axial; Si9 on C8 equatorial; F15 on C14 equatorial; B16 on C14 axial      0.233
5          C1-Si2-C5-C6 84°; N7-C8-Si9-C10 -176°; O13-C14-B16-O17 158°; C14-B16-O17-H42 175°; C14-B16-O18-H43 -175°; Si2 on C5 axial; Si9 on C8 equatorial; F15 on C14 equatorial; B16 on C14 axial  0.273

### C[Si](C)(C)[C@@H]1CN[C@H]([Si](C)(C)C)O[C@]1(F)B(O)O

conformer  shape                                                                                                                                                                                                                     ΔE (eV)
1          C1-Si2-C5-C6 -13°; N7-C8-Si9-C10 -53°; O13-C14-B16-O17 18°; C14-B16-O17-H42 -4°; C14-B16-O18-H43 -176°; Si2 on C5 axial; Si9 on C8 equatorial; F15 on C14 axial; B16 on C14 equatorial; hydrogen bond O17-H···O13 2.16 Å  0.000
2          C1-Si2-C5-C6 84°; N7-C8-Si9-C10 173°; O13-C14-B16-O17 131°; C14-B16-O17-H42 -5°; C14-B16-O18-H43 179°; Si2 on C5 axial; Si9 on C8 equatorial; F15 on C14 axial; B16 on C14 equatorial                                     0.167